Distorted molecules: calculated forces (eV/Å, ±0.009) and positions (Å); atoms in the order of the SMILES, hydrogens last

# O=C(C[SiH3])C(=O)CC1CC1

Energy above the relaxed shape: 5.801 eV

22
forces, positions
O -1.697 -2.215 -0.749 1.925 0.822 -0.498
C 1.706 1.836 0.125 1.324 -0.218 -0.861
C 3.148 -2.878 -0.696 1.832 -1.571 -0.793
Si -5.342 -7.805 -11.961 1.336 -2.355 0.939
C 0.207 5.937 2.112 -0.045 -0.172 -1.536
O -1.301 -2.499 -1.887 -0.429 -1.014 -2.240
C -10.813 -14.793 -1.606 -0.828 1.242 -1.174
C -1.256 1.827 -2.991 -1.433 0.843 0.203
C 6.141 1.164 -3.070 -1.890 2.045 1.012
C -9.846 -4.822 6.088 -0.585 1.194 1.301
H 0.092 1.234 2.009 1.496 -2.229 -1.703
H -2.543 0.670 0.443 3.030 -1.666 -0.867
H 0.195 0.801 0.388 1.661 -3.835 0.819
H 4.833 7.104 10.385 1.706 -1.733 1.822
H 0.306 0.060 0.068 -0.164 -2.328 0.961
H 2.749 0.641 1.713 -1.793 1.204 -1.947
H 7.799 10.662 -0.320 -0.297 1.940 -1.208
H 1.134 0.135 0.436 -2.200 0.048 0.127
H -3.536 -0.588 2.942 -2.708 2.113 1.552
H -0.520 -0.981 -0.363 -1.560 3.061 0.692
H 1.180 1.287 -2.267 -0.837 0.562 2.294
H 7.367 3.222 -0.798 0.275 1.547 1.254

# C[C@@H](O)[C@@H](O)c1ccccc1

Energy above the relaxed shape: 4.657 eV

23
forces, positions
C -3.103 1.853 4.171 2.125 -0.663 0.370
C 1.679 -1.463 -0.798 0.877 -1.263 1.028
O -1.564 0.833 0.049 1.230 -1.805 2.319
C 0.940 -3.627 4.672 -0.319 -0.286 1.231
O -6.854 5.968 -11.049 0.171 0.636 2.319
C 4.337 5.027 6.783 -0.787 0.249 -0.049
C -3.536 -4.793 -2.616 -1.380 -0.501 -0.874
C -4.758 -7.060 -4.013 -1.767 0.105 -2.044
C 5.131 3.812 7.557 -1.627 1.301 -2.496
C 0.851 1.023 0.591 -0.858 2.120 -1.514
C -4.093 -1.723 -7.777 -0.449 1.602 -0.219
H -0.808 1.749 -3.302 1.915 -0.441 -0.583
H 0.814 1.441 -0.427 2.325 0.102 1.086
H 3.127 -3.136 0.262 2.907 -1.271 0.332
H -1.649 -0.272 0.403 0.768 -2.087 0.315
H 0.737 -0.283 -0.389 2.066 -2.241 2.307
H 1.460 1.416 -1.076 -1.152 -0.963 1.745
H 5.315 -6.311 8.109 0.564 0.248 2.930
H 0.681 1.945 -1.017 -1.708 -1.566 -0.550
H 1.638 1.014 1.827 -2.443 -0.556 -2.798
H -1.935 2.160 -5.462 -1.859 1.744 -3.311
H -1.017 -1.964 0.174 -0.483 3.199 -1.742
H 2.606 2.392 3.324 0.111 2.194 0.319

# O=C(/C=C(/O)Cc1ccccc1)CCl

Energy above the relaxed shape: 0.366 eV

25
forces, positions
O 1.423 -2.734 -1.270 -0.531 0.042 -2.414
C -1.129 2.575 1.983 -1.076 1.033 -2.083
C 0.445 0.280 -2.374 -1.545 1.295 -0.696
C -1.002 1.075 1.245 -1.511 0.391 0.270
O -0.051 -0.523 0.804 -1.952 0.755 1.497
C 1.321 -1.182 -1.004 -1.094 -0.998 0.267
C 0.293 -0.117 0.678 0.329 -1.130 0.788
C 0.984 0.159 -0.712 0.557 -1.156 2.184
C -1.956 0.058 -0.928 1.886 -1.211 2.674
C -0.132 -0.230 0.800 2.942 -1.253 1.777
C -2.467 0.276 0.366 2.738 -1.275 0.418
C 0.517 0.081 1.147 1.420 -1.203 -0.092
C -1.171 -0.312 -0.805 -1.172 2.172 -3.081
Cl 0.759 -0.224 0.001 -2.775 3.039 -2.993
H -0.193 0.374 0.327 -1.932 2.277 -0.532
H 0.115 0.064 -0.318 -2.247 1.667 1.539
H -0.356 -0.160 0.438 -1.768 -1.586 0.860
H -0.187 0.168 0.118 -1.092 -1.396 -0.749
H 0.103 -0.076 0.058 -0.292 -1.081 2.851
H 0.441 0.006 0.491 2.000 -1.225 3.734
H 0.796 0.016 0.008 3.915 -1.314 2.201
H 1.451 -0.107 -1.139 3.532 -1.309 -0.243
H -0.187 -0.049 -0.490 1.268 -1.164 -1.147
H -0.020 0.171 0.334 -1.110 1.739 -4.086
H 0.203 0.411 0.243 -0.375 2.880 -2.954

# OC/C=C\CBr

Energy above the relaxed shape: 0.181 eV

13
forces, positions
O -0.257 1.195 0.653 0.160 0.637 -1.693
C 0.731 -1.458 -0.082 0.816 -0.498 -1.249
C -0.326 0.134 0.618 0.691 -0.913 0.194
C 1.439 -1.052 -0.150 -0.178 -0.414 1.101
C -1.319 1.234 -2.185 -1.236 0.545 0.885
Br -0.115 -0.393 0.032 -0.624 2.420 1.226
H -0.325 -0.430 -0.536 0.442 1.374 -1.116
H 0.221 -0.075 -0.046 1.885 -0.408 -1.449
H 0.034 0.240 0.034 0.470 -1.339 -1.867
H -0.602 0.811 -0.480 1.405 -1.696 0.549
H -0.092 -0.083 0.187 -0.051 -0.757 2.116
H 0.875 -0.172 1.239 -1.651 0.607 -0.166
H -0.263 0.049 0.715 -2.085 0.394 1.515

# C=C[C@@H](Br)S/C=C\[S@](C)=O

Energy above the relaxed shape: 1.134 eV

19
forces, positions
C -1.913 0.378 3.085 -1.095 3.709 1.610
C 0.746 0.615 -2.769 -0.597 2.515 1.964
C -0.205 -0.108 0.614 0.369 1.843 1.001
Br 0.648 -0.171 0.392 2.062 1.677 1.944
S 0.135 0.705 -0.118 -0.307 0.204 0.582
C 1.987 1.797 0.756 0.905 -0.303 -0.554
C -0.292 -1.245 -0.753 0.747 -1.258 -1.435
S -3.046 3.044 -3.329 -0.761 -2.075 -1.693
C 4.026 -4.870 3.279 -0.391 -3.547 -1.092
O 0.595 0.458 2.086 -0.953 -2.298 -3.203
H 1.609 -0.657 -2.166 -1.843 4.167 2.412
H -0.001 -0.147 0.197 -0.843 4.257 0.710
H -0.242 -0.086 0.752 -0.866 1.931 2.807
H -0.831 -0.315 0.133 0.701 2.453 0.149
H -1.608 -0.767 0.101 1.923 0.219 -0.493
H 0.891 0.075 -0.460 1.489 -1.640 -2.090
H -0.589 0.365 -0.327 -1.144 -4.322 -1.132
H -0.736 0.338 -2.015 -0.050 -3.522 0.037
H -1.174 0.590 0.544 0.521 -3.982 -1.637

# C#CC[C@@H]1C[C@H]1/C=C\C(=C)C

Energy above the relaxed shape: 1.642 eV

25
forces, positions
C -2.754 3.728 7.463 1.162 1.630 -3.142
C 2.190 -2.528 -5.250 0.745 2.187 -2.053
C -0.050 -0.467 0.115 0.366 2.838 -0.782
C 0.266 4.422 -1.258 0.644 1.913 0.472
C 2.419 0.031 4.131 1.917 1.167 0.496
C -0.665 -2.910 -1.066 0.592 0.486 0.421
C 1.699 2.699 -0.891 0.063 -0.258 1.612
C 0.349 0.410 4.607 -0.714 -1.318 1.636
C -0.879 -2.421 -3.471 -1.260 -2.124 0.662
C 0.126 -0.357 1.792 -2.017 -3.183 1.034
C 0.376 0.425 3.039 -0.973 -1.941 -0.888
H 0.528 -0.861 -1.756 1.423 1.208 -4.031
H -0.426 -1.194 0.189 0.882 3.841 -0.719
H 0.247 0.099 0.012 -0.717 3.025 -0.823
H -0.041 -0.717 -0.003 0.383 2.504 1.355
H -0.117 0.007 -0.381 2.609 1.154 -0.323
H -1.640 -0.136 -2.990 2.499 1.165 1.589
H -0.130 0.358 1.146 0.438 0.072 -0.604
H -0.499 -0.980 -0.396 0.389 0.300 2.522
H -0.128 0.016 -1.610 -0.914 -1.605 2.723
H 0.236 0.796 -1.369 -2.177 -3.467 2.122
H -0.058 0.018 -0.618 -2.438 -3.914 0.374
H -0.683 1.468 -0.462 -1.296 -0.981 -1.157
H -0.181 -0.770 -0.036 0.096 -1.915 -1.110
H -0.185 -1.138 -0.932 -1.589 -2.630 -1.384